## Bond lengths and angles (computed, isolated molecules, atoms numbered as in the SMILES, hydrogens last)

### N#C[C@@](N)(CO)c1ccc(Cl)cc1

bond      length (Å)
N1#C2     1.158
C2-C3     1.484
C3-N4     1.453
C3-C5     1.542
C5-O6     1.410
C3-C7     1.519
C7:C8     1.393
C8:C9     1.390
C9:C10    1.387
C10-Cl11  1.730
C10:C12   1.389
C12:C13   1.389
C13:C7    1.394

angle        value (degrees)
N1-C2-C3     176.2
C2-C3-N4     112.0
C2-C3-C5     106.5
C2-C3-C7     110.6
N4-C3-C5     107.3
N4-C3-C7     111.3
C5-C3-C7     108.9
C3-C5-O6     111.9
C3-C7-C8     121.6
C3-C7-C13    119.0
C8-C7-C13    119.3
C7-C8-C9     120.7
C8-C9-C10    119.2
C9-C10-Cl11  119.5

### O=S(=O)(Nc1ncns1)c1cn[nH]c1

bond     length (Å)
O1=S2    1.424
S2=O3    1.419
S2-N4    1.652
N4-C5    1.380
C5:N6    1.307
N6:C7    1.366
C7:N8    1.308
N8:S9    1.655
S2-C10   1.724
C10:C11  1.413
C11:N12  1.322
N12:N13  1.349
N13:C14  1.342
S9:C5    1.723
C14:C10  1.380

angle      value (degrees)
O1-S2-O3   123.6
O1-S2-N4   105.2
O1-S2-C10  107.4
O3-S2-N4   104.6
O3-S2-C10  108.7
N4-S2-C10  106.0
S2-N4-C5   122.7
N4-C5-N6   121.5
N4-C5-S9   125.9
N6-C5-S9   112.6
C5-N6-C7   107.7
N6-C7-N8   120.3
C7-N8-S9   107.7
N8-S9-C5   91.7

### CSc1cc2c(C(N)=O)nccc2nn1

bond     length (Å)
C1-S2    1.799
S2-C3    1.751
C3:C4    1.384
C4:C5    1.399
C5:C6    1.436
C6-C7    1.513
C7-N8    1.346
C7=O9    1.220
C6:N10   1.311
N10:C11  1.362
C11:C12  1.364
C12:C13  1.413
C13:N14  1.358
N14:N15  1.303
N15:C3   1.357
C13:C5   1.414

angle      value (degrees)
C1-S2-C3   101.6
S2-C3-C4   118.7
S2-C3-N15  117.7
C4-C3-N15  123.6
C3-C4-C5   117.1
C4-C5-C6   126.9
C4-C5-C13  116.4
C6-C5-C13  116.7
C5-C6-C7   121.8
C5-C6-N10  122.5
C7-C6-N10  115.7
C6-C7-N8   113.7
C6-C7-O9   122.6
N8-C7-O9   123.7

### NC[C@@H](O)CB(O)O

bond   length (Å)
N1-C2  1.465
C2-C3  1.518
C3-O4  1.427
C3-C5  1.516
C5-B6  1.583
B6-O7  1.365
B6-O8  1.359

angle     value (degrees)
N1-C2-C3  108.6
C2-C3-O4  108.4
C2-C3-C5  113.3
O4-C3-C5  108.6
C3-C5-B6  114.6
C5-B6-O7  118.1
C5-B6-O8  123.0
O7-B6-O8  118.9

### C/C=C/[C@@H](C=O)c1ccc(C)cc1

bond     length (Å)
C1-C2    1.495
C2=C3    1.332
C3-C4    1.504
C4-C5    1.518
C5=O6    1.206
C4-C7    1.510
C7:C8    1.391
C8:C9    1.391
C9:C10   1.393
C10-C11  1.502
C10:C12  1.396
C12:C13  1.388
C13:C7   1.396

angle        value (degrees)
C1-C2-C3     123.9
C2-C3-C4     125.3
C3-C4-C5     111.7
C3-C4-C7     115.0
C5-C4-C7     108.8
C4-C5-O6     125.0
C4-C7-C8     121.4
C4-C7-C13    120.1
C8-C7-C13    118.5
C7-C8-C9     120.7
C8-C9-C10    121.0
C9-C10-C11   121.0
C9-C10-C12   118.1
C11-C10-C12  120.8

### O=S(=O)(CC1CC1)NCS

bond    length (Å)
O1=S2   1.427
S2=O3   1.433
S2-C4   1.775
C4-C5   1.498
C5-C6   1.506
C6-C7   1.501
S2-N8   1.648
N8-C9   1.452
C9-S10  1.814
C7-C5   1.500

angle      value (degrees)
O1-S2-O3   121.2
O1-S2-C4   109.2
O1-S2-N8   106.2
O3-S2-C4   106.5
O3-S2-N8   109.2
C4-S2-N8   103.1
S2-C4-C5   113.9
C4-C5-C6   118.2
C4-C5-C7   119.2
C6-C5-C7   59.9
C5-C6-C7   59.8
C6-C7-C5   60.2
S2-N8-C9   118.6
N8-C9-S10  115.7